Bonds broken and formed (computed, isolated molecules, 298.15 K, bond dissociation enthalpies in kJ/mol, from a machine-learned potential, ±2 kJ/mol)

C=CCNCC(N)=O + Cl → NC(=O)CCl + C=CCN
Broken: C-N in C=CCNCC(N)=O 342.2, Cl-H in Cl 431.1
Formed: C-Cl in NC(=O)CCl 335.7, N-H in C=CCN 420.2
ΔH = 773.3 - 755.9 = 17.4 kJ/mol

Sc1cnc(S)cn1 + ClCl → Sc1cnc(S)c(Cl)n1 + Cl
Broken: C-H in Sc1cnc(S)cn1 451.3, Cl-Cl in ClCl 242.0
Formed: C-Cl in Sc1cnc(S)c(Cl)n1 387.7, H-Cl in Cl 431.1
ΔH = 693.3 - 818.8 = -125.5 kJ/mol

N#CCC(=O)CC(=O)[SiH3] + ClCl → N#CCC(=O)C(Cl)C(=O)[SiH3] + Cl
Broken: C-H in N#CCC(=O)CC(=O)[SiH3] 386.4, Cl-Cl in ClCl 242.0
Formed: C-Cl in N#CCC(=O)C(Cl)C(=O)[SiH3] 298.1, H-Cl in Cl 431.1
ΔH = 628.4 - 729.2 = -100.8 kJ/mol